Bond dissociation enthalpy by substituent, calculated (gas phase, 298.15 K, from a machine-learned potential, ±2 kJ/mol)

| substituent | molecule | product | bond dissociation enthalpy (kJ/mol) |
| --- | --- | --- | --- |
| aminomethyl | NCC(=O)CCC(=O)Cl | NC[C]=O + [CH2]CC(=O)Cl | 355 |
| formyl | O=CC(=O)CCC(=O)Cl | O=[C]C=O + [CH2]CC(=O)Cl | 352 |
| H | O=CCCC(=O)Cl | [CH]=O + [CH2]CC(=O)Cl | 352 |
| oxiranyl | O=C(Cl)CCC(=O)C1CO1 | [CH2]CC(=O)Cl + O=[C]C1CO1 | 368 |
| methyl | CC(=O)CCC(=O)Cl | C[C]=O + [CH2]CC(=O)Cl | 355 |
| isopropenyl | C=C(C)C(=O)CCC(=O)Cl | C=C(C)[C]=O + [CH2]CC(=O)Cl | 355 |
| hydroxy | O=C(O)CCC(=O)Cl | O=[C]O + [CH2]CC(=O)Cl | 391 |